# Computed bonds broken and formed (isolated molecules, 298.15 K, bond dissociation enthalpies in kcal/mol, from a machine-learned potential, ±0.5 kcal/mol)

CC(C)CC=CC=O + F -> CC(C)CC=CF + C=O; broken C-C in CC(C)CC=CC=O 98.4, F-H in F 136.3; formed C-F in CC(C)CC=CF 124.3, C-H in C=O 88.1; ΔH 234.7 - 212.4 = 22.3 kcal/mol

FC(F)(F)CCCCCCc1ccccc1 + Cl -> FC(F)(F)CCCCl + CCCc1ccccc1; broken C-C in FC(F)(F)CCCCCCc1ccccc1 89.4, Cl-H in Cl 103.0; formed C-Cl in FC(F)(F)CCCCl 84.8, C-H in CCCc1ccccc1 101.5; ΔH 192.4 - 186.3 = 6.1 kcal/mol

CC(=O)NCC(=O)C=[N+]=[N-] + [H][H] -> [N-]=[N+]=CC=O + CNC(C)=O; broken C-C in CC(=O)NCC(=O)C=[N+]=[N-] 77.3, H-H in [H][H] 104.1; formed C-H in [N-]=[N+]=CC=O 88.6, C-H in CNC(C)=O 93.7; ΔH 181.4 - 182.3 = -0.9 kcal/mol